Calculated enthalpies of isomers (isolated molecules, 298.15 K):

C10H21NO3S (±0.2 kcal/mol)

| isomer | relative enthalpy (kcal/mol) |
| --- | --- |
| CC[C@H](C)[C@]1(S(C)(=O)=O)C[C@]1(NC)OC | 0.0 |
| CC[C@H](C)[C@@]1(S(C)(=O)=O)C[C@@]1(NC)OC | 0.2 |
| CC[C@H](C)[C@@]1(S(C)(=O)=O)C[C@]1(NC)OC | 0.6 |
| CC[C@H](C)[C@]1(S(C)(=O)=O)C[C@@]1(NC)OC | 0.9 |

C11H20Si (±0.2 kcal/mol)

| isomer | relative enthalpy (kcal/mol) |
| --- | --- |
| C#C[C@@H]1CC[C@@H]([Si](C)(C)C)CC1 | 0.0 |
| C#C[C@@H]1CC[C@H]([Si](C)(C)C)CC1 | 0.2 |

C7H11F3O2S (±0.6 kcal/mol)

| isomer | relative enthalpy (kcal/mol) |
| --- | --- |
| CS(=O)(=O)[C@H]1CC[C@H](C(F)(F)F)C1 | 0.0 |
| CS(=O)(=O)[C@H]1CCC[C@@H]1C(F)(F)F | 0.1 |
| C[S@](=O)[C@@H]1CC[C@@H](OC(F)(F)F)C1 | 14.0 |

C9H12O4 (±0.6 kcal/mol)

| isomer | relative enthalpy (kcal/mol) |
| --- | --- |
| C=C(C)[C@H]1COC(=O)[C@@H]1CC(=O)O | 0.0 |
| C=CC[C@H]1C(=O)OC[C@@H]1CC(=O)O | 3.1 |
| O=C(O)C[C@H]1C(=O)OC[C@H]1C1CC1 | 8.3 |
| C=CC[C@H]1COC(=O)[C@@H]1OC(C)=O | 14.3 |
| CC(=O)C[C@H]1C(=O)OC[C@H]1[C@@H]1CO1 | 31.3 |

C7H13ClN2O (±0.5 kcal/mol)

| isomer | relative enthalpy (kcal/mol) |
| --- | --- |
| CC(=O)NC1CCN(Cl)CC1 | 0.0 |
| CN(C)[C@H]1CCN(Cl)C(=O)C1 | 19.1 |

C9H18N4OS (±0.7 kcal/mol)

| isomer | relative enthalpy (kcal/mol) |
| --- | --- |
| C[C@]12CCCN[C@@]1(NNC(N)=O)CCS2 | 0.0 |
| N#CNC[C@]1(CN)CCC[C@@](S)(NO)C1 | 45.3 |

C3H2F3N3O3S (±0.6 kcal/mol)

| isomer | relative enthalpy (kcal/mol) |
| --- | --- |
| NS(=O)(=O)c1noc(C(F)(F)F)n1 | 0.0 |
| O=S(=O)(CC(F)(F)F)c1nnon1 | 38.4 |

C6H8N2O3 (±0.2 kcal/mol)

| isomer | relative enthalpy (kcal/mol) |
| --- | --- |
| N#C[C@H]1NCO[C@@H]2OCO[C@@H]21 | 0.0 |
| N#C[C@H]1NCO[C@H]2OCO[C@H]21 | 1.1 |
| N#C[C@H]1NCO[C@@H]2OCO[C@H]21 | 10.4 |
| N#C[C@H]1NCO[C@H]2OCO[C@@H]21 | 13.7 |